# Computed tautomeric equilibria (gas phase, 298.15 K, ±1.9 kJ/mol)

tautomer A: tautomer B | ΔH (A to B) (kJ/mol) | ΔG (A to B) (kJ/mol) | B at equilibrium (%)
- C=Cc1cnc[nH]1: C=Cc1c[nH]cn1 | -1.0 | -0.3 | 53
- CC=C1C=NC=N1: C=Cc1c[nH]cn1 | -44.3 | -42.9 | >99
- C=Cc1ncc(-c2ccccc2)[nH]1: C=Cc1nc(-c2ccccc2)c[nH]1 | -3.6 | -3.5 | 80
- CC=C1N=CC(c2ccccc2)=N1: C=Cc1nc(-c2ccccc2)c[nH]1 | -36.6 | -36.8 | >99